Proton affinities (calculated, isolated molecules, 298.15 K, machine-learned potential, ±0.5 kcal/mol)

CSC1CC(S)CC1C#N

ion formed: atom | proton affinity (kcal/mol)
- C[SH+]C1CC(S)CC1C#N: S | 199.3
- CSC1CC(S)CC1C#[NH+]: N | 194.4
- CSC1CC([SH2+])CC1C#N: S | 191.7

CSC1CCC(C(CCOc2ccc(O)cc2)C(=O)O)C1

- CSC1CCC(C(CC[OH+]c2ccc(O)cc2)C(=O)O)C1: O | 215.9
- C[SH+]C1CCC(C(CCOc2ccc(O)cc2)C(=O)O)C1: S | 212.1
- CSC1CCC(C(CCOc2ccc([OH2+])cc2)C(=O)O)C1: O | 184.2

CSC1CCC(C=O)S1

- C[SH+]C1CCC(C=O)S1: S | 207.1
- CSC1CCC(C=O)[SH+]1: S | 202.4